Geometry, computed (isolated molecules, Å, at the energy minimum):

CO/C(C[Si](C)(C)C)=N/COC(C)=O, C9H19NO3Si

Rotational constants (GHz): 0.870, 0.352, 0.298

33
C9H19NO3Si
H 0.8187 2.6939 1.9941
H -0.7622 -1.2937 -0.1177
H 3.5234 -2.5255 2.8930
C -2.0748 2.3776 -1.0372
O 0.9787 -2.6739 1.1731
H -1.2494 2.9134 -0.5666
H 2.4859 0.0731 -0.7061
C 1.8339 -0.4939 -0.0471
H -0.3866 1.1891 -3.5549
H 2.6717 -4.0443 2.5212
O -0.6757 1.2661 1.8034
Si -1.5774 0.6327 -1.4659
H -3.8656 -0.3097 -1.5879
H -0.4497 2.6337 3.2542
H 3.9898 -3.4511 1.4758
H -2.0076 -0.3783 0.7257
C -0.1191 0.6701 -2.6329
C 2.1476 -2.4003 1.2830
N 1.1899 0.3947 0.8701
H -2.7238 -1.3189 -2.4743
C 0.2003 2.0479 2.6132
O 2.7309 -1.3520 0.6744
H -3.3041 0.1873 -3.1833
C -2.9989 -0.2874 -2.2497
C -1.1069 -0.2867 0.1171
H 1.1622 -1.1184 -0.6354
C 3.1453 -3.1656 2.0987
C -0.0821 0.4321 0.9263
H 0.2093 -0.3348 -2.9017
H 0.7281 1.1972 -2.1917
H -2.3673 2.9283 -1.9326
H -2.9144 2.3909 -0.3413
H 0.8501 1.4065 3.2030

C#C[C@H]1C[C@H](C)CC[C@H]1OC(C)=O, C11H16O2

Rotational constants (GHz): 1.453, 0.489, 0.448

29
C11H16O2
H 0.9013 -1.6883 0.1332
H -1.7147 -0.1361 -0.0008
C 0.0891 0.9588 0.3131
O -2.4572 0.8160 2.0725
H -0.4853 1.7489 0.7979
H 0.1375 0.7562 -3.8753
C 0.9475 0.1868 -1.9546
H 1.7118 1.4706 -3.5259
H 3.3763 0.6603 2.0545
C 1.1105 0.5679 -3.4177
H -2.5459 -0.0372 4.4839
C -1.7764 -0.0789 2.5064
H -0.8248 -0.4837 4.3614
H 1.9385 0.0182 -1.5214
C 0.1406 -1.1002 -1.8022
H -0.8347 -0.9627 -2.2823
H -2.0570 -1.6524 3.9117
C -0.7228 -0.3377 0.4072
C -1.8105 -0.5929 3.9139
H -0.6780 -2.3695 -0.2444
O -0.8738 -0.7557 1.7735
H -0.7043 1.5150 -1.6027
H 0.8642 2.2293 -1.2491
C 1.3748 0.8370 1.0039
H 1.5949 -0.2307 -3.9796
H 0.6379 -1.9161 -2.3291
C 2.4409 0.7411 1.5593
C -0.0608 -1.4758 -0.3372
C 0.2804 1.3117 -1.1699

C#C[C@H]1C[C@H](C)CC[C@@H]1OC(C)=O, C11H16O2

Rotational constants (GHz): 1.090, 0.592, 0.469

29
C11H16O2
H 4.3720 1.7598 -1.0445
H 0.5347 -1.1576 1.5817
H -1.7124 1.6956 0.6237
C 2.4787 0.8129 -1.2018
C -1.4248 -0.3725 1.1885
C -1.7764 0.4321 -1.7526
C -0.9492 0.9212 0.5349
H -2.5451 0.6079 2.7640
C 0.4395 -0.3930 -1.1173
O 1.6760 0.0029 -0.4851
H -2.3277 -0.7025 0.6639
C -1.7655 -0.1460 2.6528
H 0.6335 -0.5470 -2.1770
H 4.2497 0.2001 -0.1909
O 2.2096 1.2219 -2.3018
H -0.0584 1.2768 1.0600
C -0.3597 -1.4539 1.0263
H -2.1151 -1.0661 3.1213
C -0.5918 0.7322 -0.9460
H 0.7909 -2.4177 -0.5414
H -0.8863 0.1963 3.2020
H 3.4806 1.6240 0.4910
C -2.7492 0.1670 -2.4140
C -0.0009 -1.6755 -0.4393
C 3.7338 1.1242 -0.4418
H -0.8729 -2.0485 -0.9803
H -0.7116 -2.3895 1.4648
H -3.6044 -0.0535 -3.0032
H -0.1476 1.6485 -1.3380

COC(=O)CC(=O)/C=C/c1ccncc1, C11H11NO3

Rotational constants (GHz): 1.058, 0.302, 0.261

26
C11H11NO3
H -2.3887 0.9572 2.3609
H -0.9212 0.9437 -2.4131
C 1.5490 1.5163 1.7951
H -2.0785 0.8516 4.1171
C -0.2254 -2.7108 -3.1197
C -1.2314 -0.7536 -3.6927
H -0.0502 -3.7513 -3.3597
C 1.8521 0.0295 1.6481
O 2.5309 -0.5450 2.4743
H 1.5172 -1.7653 0.5026
C -0.7006 -0.1010 -2.5864
H 1.9161 2.0710 0.9349
H 2.0615 1.8493 2.6944
O -0.4303 1.1865 3.0080
C 0.6556 -0.1184 -0.5278
H -1.8638 -0.2181 -4.3885
C 0.1108 -0.8075 -1.6998
O -0.5810 2.4662 1.1700
H -2.0672 2.4338 3.2863
C -1.8388 1.3754 3.1998
N -1.0086 -2.0386 -3.9713
C 1.3195 -0.7013 0.4830
C 0.0716 1.7952 1.9290
H 0.9799 -2.7615 -1.3564
H 0.4706 0.9494 -0.4989
C 0.3509 -2.1527 -1.9893